Conformers (calculated, isolated molecules, atoms numbered as in the SMILES, hydrogens last, ±0.1 kcal/mol)

**C#CCC#CCOC(F)(F)F**

conformer: shape | relative energy (kcal/mol)
1: C5-C6-O7-C8 180°; C6-O7-C8-F9 60° | 0.00
2: C5-C6-O7-C8 -180°; C6-O7-C8-F9 60° | 0.01
3: C5-C6-O7-C8 180°; C6-O7-C8-F9 60° | 0.04
4: C5-C6-O7-C8 90°; C6-O7-C8-F9 -178° | 0.30
5: C5-C6-O7-C8 91°; C6-O7-C8-F9 -178° | 0.31

**ONCN(c1ncon1)c1nnc(Cl)o1**

1: H16-O1-N2-C3 123°; O1-N2-C3-N4 54°; N2-C3-N4-C5 -90°; C3-N4-C5-N6 -32°; C3-N4-C10-N11 -7° | 0.00
2: H16-O1-N2-C3 -123°; O1-N2-C3-N4 -54°; N2-C3-N4-C5 93°; C3-N4-C5-N6 -146°; C3-N4-C10-N11 11° | 0.51
3: H16-O1-N2-C3 121°; O1-N2-C3-N4 53°; N2-C3-N4-C5 71°; C3-N4-C5-N6 171°; C3-N4-C10-N11 -44° | 0.59
4: H16-O1-N2-C3 119°; O1-N2-C3-N4 51°; N2-C3-N4-C5 -111°; C3-N4-C5-N6 -171°; C3-N4-C10-N11 9° | 1.51

**C#CCS**

1: C2-C3-S4-H8 -58° | 0.00
2: C2-C3-S4-H8 -180° | 0.70

**CS[C@@]1(C(=O)O)[C@@H](O)C[C@@](O)(Br)[C@@]1(C)CN**

1: C1-S2-C3-C4 -41°; S2-C3-C4-O5 108°; C3-C4-O6-H20 -9°; C3-C7-O8-H22 -67°; C9-C10-O11-H25 59°; hydrogen bond O6-H···N16 1.69 Å; hydrogen bond O8-H···O5 2.14 Å | 0.00
2: C1-S2-C3-C4 -58°; S2-C3-C4-O5 127°; C3-C4-O6-H20 -180°; C3-C7-O8-H22 59°; C9-C10-O11-H25 40°; hydrogen bond O8-H···N16 1.87 Å | 2.88
3: C1-S2-C3-C4 -40°; S2-C3-C4-O5 107°; C3-C4-O6-H20 178°; C3-C7-O8-H22 -75°; C9-C10-O11-H25 -170°; hydrogen bond O11-H···N16 2.14 Å | 3.33

**CS[C@@]1(C(=O)O)[C@@H](O)C[C@@](O)(Br)[C@]1(C)CN**

1: C1-S2-C3-C4 -42°; S2-C3-C4-O5 114°; C3-C4-O6-H20 -6°; C3-C7-O8-H22 -32°; C9-C10-O11-H25 42°; hydrogen bond O6-H···N16 1.71 Å | 0.00
2: C1-S2-C3-C4 -49°; S2-C3-C4-O5 126°; C3-C4-O6-H20 14°; C3-C7-O8-H22 -20°; C9-C10-O11-H25 -161°; hydrogen bond O11-H···N16 1.76 Å | 3.56
3: C1-S2-C3-C4 67°; S2-C3-C4-O5 91°; C3-C4-O6-H20 176°; C3-C7-O8-H22 -80°; C9-C10-O11-H25 -165°; hydrogen bond O11-H···N16 1.75 Å | 3.68
4: C1-S2-C3-C4 -48°; S2-C3-C4-O5 115°; C3-C4-O6-H20 -180°; C3-C7-O8-H22 -27°; C9-C10-O11-H25 48° | 4.61

**CS[C@@]1(C(=O)O)[C@H](O)C[C@@](O)(Br)[C@@]1(C)CN**

1: C1-S2-C3-C4 -59°; S2-C3-C4-O5 146°; C3-C4-O6-H20 -177°; C3-C7-O8-H22 -56°; C9-C10-O11-H25 -168°; hydrogen bond O8-H···O5 1.93 Å; hydrogen bond O11-H···N16 2.03 Å | 0.00
2: C1-S2-C3-C4 -58°; S2-C3-C4-O5 142°; C3-C4-O6-H20 7°; C3-C7-O8-H22 -57°; C9-C10-O11-H25 40°; hydrogen bond O8-H···O5 1.93 Å | 2.24
3: C1-S2-C3-C4 -148°; S2-C3-C4-O5 139°; C3-C4-O6-H20 179°; C3-C7-O8-H22 -59°; C9-C10-O11-H25 -170°; hydrogen bond O8-H···O5 1.96 Å; hydrogen bond O11-H···N16 2.10 Å | 2.25
4: C1-S2-C3-C4 37°; S2-C3-C4-O5 -99°; C3-C4-O6-H20 -176°; C3-C7-O8-H22 67°; C9-C10-O11-H25 -168°; hydrogen bond O11-H···N16 1.97 Å | 2.40
5: C1-S2-C3-C4 -138°; S2-C3-C4-O5 123°; C3-C4-O6-H20 175°; C3-C7-O8-H22 -54°; C9-C10-O11-H25 43°; hydrogen bond O8-H···O5 1.90 Å | 3.62